## Calculated geometry (gas phase, Å, at the energy minimum)

53
C18H29N3O2S
C 0.0772 1.8558 0.7723
H 2.0139 1.7342 4.8816
H 0.0009 -2.6884 -5.3642
H 0.1700 -0.0179 1.8057
H -2.6990 0.3506 -3.2057
H -1.6569 -2.4240 -3.3693
H 1.9618 0.1042 5.5279
N 0.0057 -1.1314 -3.0672
H 0.3927 2.8930 0.9386
S -2.0774 0.2114 0.0781
H -3.2400 2.2470 1.6591
C -2.1616 2.3040 1.8099
H 2.1408 -0.8433 3.2485
H 2.3345 2.0555 2.3283
C -1.4325 1.8536 0.5445
N -3.3934 -1.2562 -2.1242
C 0.4795 1.0188 1.9822
C -0.1271 -0.9525 -1.6248
C 2.0018 1.0208 2.1939
H -1.9122 3.3561 1.9763
O -4.5134 -0.9324 -2.4827
C 2.3419 -1.8600 -2.9611
H -2.0693 0.4559 2.9201
H 0.7811 -0.5411 -1.1915
C -1.7440 1.4940 3.0328
C 2.6750 0.4971 1.0017
H 3.0386 -2.6245 -3.3028
H -0.9498 1.0042 -1.8473
H -1.4637 -1.1457 -4.5884
C 1.6852 0.7131 4.6669
H 0.5983 1.5092 -0.1220
C 0.1757 0.7006 4.4643
H -0.3802 -1.8892 -1.1063
C -0.2329 1.5156 3.2432
C 2.4050 0.2021 3.4264
C -2.2392 -0.4669 -2.6635
H 1.7160 -3.0589 -5.2656
H 2.4047 -1.8113 -1.8770
C 0.9546 -2.3371 -4.9743
H 1.1902 -1.3797 -5.4404
C -1.3591 -1.3784 -3.5323
N 3.1735 0.0481 0.0587
H -0.1664 -0.3307 4.3294
H -2.2423 1.8858 3.9218
C 0.9432 -2.1844 -3.4602
H 0.6162 -3.1400 -3.0137
H -1.6819 2.5310 -0.2738
H 2.6626 -0.8972 -3.3593
H -0.3311 1.0891 5.3499
H 0.0771 2.5581 3.4069
O -3.1331 -2.1787 -1.3653
C -1.2978 0.0171 -1.5423
H 3.4865 0.2437 3.5560
SMILES: CC(C)N1C[C@H](S[C@H]2CC[C@H]3CCC[C@@H](C#N)[C@@H]3C2)[C@H]([N+](=O)[O-])C1

53
C18H29N3O2S
H 1.4017 1.1875 -1.1029
C -0.7475 1.5720 0.6397
C -1.3635 4.1619 -2.1743
C 2.1678 -4.5078 0.7571
C -1.4033 2.7265 -0.1109
H -1.2246 5.0748 -1.5847
H -3.4946 4.5245 -0.4257
H -4.6191 3.4369 -1.2302
H -0.5973 -3.6703 0.3961
C -0.7005 2.9997 -1.4418
C 2.1530 -2.0675 1.0166
N -0.4933 -1.4943 2.7729
H 1.2848 3.4185 -2.1627
H 0.9619 -0.7377 -0.1468
H -0.8822 0.6645 0.0441
C 0.1207 -3.2241 1.0806
C -2.9085 2.4777 -0.3165
O -1.4615 -0.7972 3.0346
H -1.3281 3.6345 0.5009
H 2.5027 2.2892 -0.2901
C 1.0804 -0.9949 0.9053
H 2.2352 -4.6685 1.8473
C -3.5613 3.6443 -1.0694
N -3.2471 0.2266 -1.6261
C 1.4488 2.0819 -0.4742
C 3.5754 -4.4618 0.1841
H -3.3825 2.3566 0.6601
C 1.3939 -5.6642 0.1421
H -3.3122 4.7773 -2.8806
H 1.2823 -5.5049 -0.9309
H -2.9891 3.0624 -3.0569
H -1.2403 1.4023 1.5988
N 1.4702 -3.2483 0.5024
H 0.8729 2.6777 1.5004
H 1.9328 -6.5970 0.3013
H 4.0574 -5.4297 0.3130
H -0.8038 2.0982 -2.0608
C -3.1160 1.2173 -1.0429
C 0.7420 1.8078 0.8485
H 3.0205 -1.8164 0.4118
H 2.4692 -2.1810 2.0644
H -0.8639 4.3249 -3.1313
H 4.1954 -3.7147 0.6757
H -1.0894 -1.3974 0.8047
C -2.8532 3.9184 -2.3906
S 1.5310 0.4901 1.8228
H 0.0797 -3.7645 2.0339
H 3.5347 -4.2344 -0.8816
C -0.2051 -1.7473 1.3241
H 0.9048 4.1611 -0.6181
O 0.2800 -1.9607 3.5947
H 0.4034 -5.7753 0.5795
C 0.7854 3.2451 -1.2073
SMILES: CC(C)N1C[C@H](S[C@H]2CC[C@@H]3CCC[C@@H](C#N)[C@H]3C2)[C@H]([N+](=O)[O-])C1